Computed conformers (gas phase, atoms numbered as in the SMILES, hydrogens last, ±0.4 kJ/mol)

**C=C[C@@H](S/C=C/Oc1ccccc1)C(N)=O**

conformer: shape, ΔE (kJ/mol)
1: C1-C2-C3-S4 108°; C2-C3-S4-C5 72°; C3-S4-C5-C6 108°; C5-C6-O7-C8 13°; C6-O7-C8-C9 -119°, 0.00
2: C1-C2-C3-S4 105°; C2-C3-S4-C5 51°; C3-S4-C5-C6 91°; C5-C6-O7-C8 153°; C6-O7-C8-C9 148°, 0.79
3: C1-C2-C3-S4 108°; C2-C3-S4-C5 62°; C3-S4-C5-C6 92°; C5-C6-O7-C8 150°; C6-O7-C8-C9 144°, 0.83
4: C1-C2-C3-S4 107°; C2-C3-S4-C5 161°; C3-S4-C5-C6 -95°; C5-C6-O7-C8 -153°; C6-O7-C8-C9 25°, 1.60
5: C1-C2-C3-S4 106°; C2-C3-S4-C5 68°; C3-S4-C5-C6 -115°; C5-C6-O7-C8 -152°; C6-O7-C8-C9 29°, 4.13

**C=C[C@@H](S/C=C\Oc1ccccc1)C(N)=O**

1: C1-C2-C3-S4 18°; C2-C3-S4-C5 67°; C3-S4-C5-C6 113°; C5-C6-O7-C8 -149°; C6-O7-C8-C9 31°, 0.00
2: C1-C2-C3-S4 106°; C2-C3-S4-C5 67°; C3-S4-C5-C6 99°; C5-C6-O7-C8 -145°; C6-O7-C8-C9 -147°, 1.49
3: C1-C2-C3-S4 109°; C2-C3-S4-C5 74°; C3-S4-C5-C6 165°; C5-C6-O7-C8 -152°; C6-O7-C8-C9 -157°, 6.12
4: C1-C2-C3-S4 109°; C2-C3-S4-C5 -67°; C3-S4-C5-C6 -149°; C5-C6-O7-C8 151°; C6-O7-C8-C9 -28°, 6.41
5: C1-C2-C3-S4 -121°; C2-C3-S4-C5 60°; C3-S4-C5-C6 -155°; C5-C6-O7-C8 146°; C6-O7-C8-C9 -25°, 8.26